Bond dissociation enthalpies of C#CCC(N)C(=O)NC, computed (isolated molecules, 298.15 K, ±2 kJ/mol):

| bond | radicals formed | bond dissociation enthalpy (kJ/mol) |
| --- | --- | --- |
| C-C | C#C[CH2] + CNC(=O)[CH]N | 267.8 |
| C-C | C#CC[CH]N + CN[C]=O | 348.7 |
| C-N | C#CC[CH]C(=O)NC + [NH2] | 354.3 |
| C-H | C#CC[C](N)C(=O)NC + [H] | 360.7 |
| C-H | C#C[CH]C(N)C(=O)NC + [H] | 376.7 |
| C-H | C#CCC(N)C(=O)N[CH2] + [H] | 389.9 |
| C-N | C#CCC(N)C([NH])=O + [CH3] | 405.2 |
| C-N | C#CCC(N)[C]=O + C[NH] | 413.7 |
| N-H | C#CCC([NH])C(=O)NC + [H] | 419.8 |
| N-H | C#CCC(N)C(=O)[N]C + [H] | 453.5 |
| C-C | [C]#C + [CH2]C(N)C(=O)NC | 529.1 |
| C-H | [C]#CCC(N)C(=O)NC + [H] | 554.9 |